Computed positions (Å), relaxed molecules. Atoms in the order of the SMILES, hydrogens last

Cl1: at (-3.262, 0.382, 4.880)
C2: at (-2.320, 0.379, 3.430)
C3: at (-1.788, -0.818, 2.962)
C4: at (-1.029, -0.819, 1.802)
C5: at (-0.787, 0.364, 1.093)
C6: at (0.007, 0.421, -0.132)
C7: at (0.597, -0.620, -0.745)
C8: at (1.372, -0.513, -1.953)
C9: at (2.035, -1.447, -2.694)
C10: at (2.631, -0.750, -3.790)
C11: at (2.285, 0.551, -3.634)
O12: at (1.520, 0.718, -2.523)
C13: at (-1.337, 1.550, 1.591)
C14: at (-2.100, 1.568, 2.751)
H15: at (-1.970, -1.734, 3.504)
H16: at (-0.622, -1.757, 1.451)
H17: at (0.120, 1.402, -0.576)
H18: at (0.518, -1.623, -0.347)
H19: at (2.090, -2.499, -2.476)
H20: at (3.231, -1.158, -4.582)
H21: at (2.491, 1.441, -4.199)
H22: at (-1.162, 2.475, 1.058)
H23: at (-2.518, 2.489, 3.127)

Bonds of each atom but hydrogen, with their lengths:
Cl1: C2 1.729
C2: Cl1 1.729, C3 1.391, C14 1.387
C3: C2 1.391, C4 1.386, H15 1.080
C4: C3 1.386, C5 1.400, H16 1.081
C5: C4 1.400, C6 1.461, C13 1.399
C6: C5 1.461, C7 1.344, H17 1.083
C7: C6 1.344, C8 1.439, H18 1.082
C8: C7 1.439, C9 1.364, O12 1.365
C9: C8 1.364, C10 1.429, H19 1.076
C10: C9 1.429, C11 1.355, H20 1.074
C11: C10 1.355, O12 1.359, H21 1.074
O12: C8 1.365, C11 1.359
C13: C5 1.399, C14 1.389, H22 1.082
C14: C2 1.387, C13 1.389, H23 1.079

Double bond: C6=C7
Aromatic bonds: C2:C3, C2:C14, C3:C4, C4:C5, C5:C13, C8:C9, C8:O12, C9:C10, C10:C11, C11:O12, C13:C14

SMILES: Clc1ccc(/C=C/c2ccco2)cc1

O1: at (2.303, -1.860, -1.053)
C2: at (1.006, -1.416, -0.890)
C3: at (0.211, -0.793, -1.970)
N4: at (0.790, 0.010, -0.869)
C5: at (-0.076, 0.534, 0.102)
C6: at (-0.062, 0.320, 1.451)
C7: at (-1.044, 1.096, 2.130)
C8: at (-1.779, 1.875, 1.287)
S9: at (-1.282, 1.684, -0.347)
H10: at (2.801, -1.141, -1.451)
H11: at (0.484, -2.012, -0.154)
H12: at (0.666, -0.617, -2.934)
H13: at (-0.861, -0.939, -1.962)
H14: at (0.629, -0.355, 1.933)
H15: at (-1.200, 1.070, 3.197)
H16: at (-2.584, 2.547, 1.528)

Bonds of each atom but hydrogen, with their lengths:
O1: C2 1.381, H10 0.961
C2: O1 1.381, C3 1.479, N4 1.442, H11 1.081
C3: C2 1.479, N4 1.481, H12 1.080, H13 1.082
N4: C2 1.442, C3 1.481, C5 1.403
C5: N4 1.403, C6 1.366, S9 1.726
C6: C5 1.366, C7 1.424, H14 1.080
C7: C6 1.424, C8 1.363, H15 1.079
C8: C7 1.363, S9 1.719, H16 1.076
S9: C5 1.726, C8 1.719

Aromatic bonds: C5:C6, C5:S9, C6:C7, C7:C8, C8:S9

SMILES: O[C@@H]1CN1c1cccs1

C1: at (1.016, -1.239, -0.950)
C2: at (0.679, 0.052, -0.234)
C3: at (-0.792, 0.444, -0.436)
C4: at (-1.164, 1.565, 0.491)
O5: at (-1.560, 1.380, 1.620)
O6: at (1.014, 0.001, 1.148)
O7: at (0.133, -0.956, 1.785)
H8: at (2.074, -1.463, -0.839)
H9: at (0.784, -1.157, -2.012)
H10: at (0.437, -2.057, -0.527)
H11: at (1.326, 0.860, -0.585)
H12: at (-0.936, 0.742, -1.474)
H13: at (-1.423, -0.416, -0.218)
H14: at (-1.034, 2.595, 0.119)
H15: at (-0.554, -0.353, 2.112)

Bonds of each atom but hydrogen, with their lengths:
C1: C2 1.514, H8 1.087, H9 1.090, H10 1.088
C2: C1 1.514, C3 1.536, O6 1.423, H11 1.093
C3: C2 1.536, C4 1.501, H12 1.089, H13 1.089
C4: C3 1.501, O5 1.211, H14 1.103
O5: C4 1.211
O6: C2 1.423, O7 1.448
O7: O6 1.448, H15 0.971

Double bond: C4=O5

SMILES: C[C@@H](CC=O)OO

C1: at (2.892, 2.069, -0.308)
C2: at (1.948, 0.907, -0.430)
O3: at (1.495, 0.341, 0.541)
C4: at (1.601, 0.463, -1.838)
C5: at (0.313, -0.318, -1.894)
O6: at (-0.740, 0.595, -1.610)
C7: at (-1.954, -0.043, -1.360)
O8: at (-1.953, -0.765, -0.155)
C9: at (-1.838, 0.072, 0.967)
S10: at (-1.810, -0.937, 2.438)
C11: at (-0.377, -1.933, 2.204)
O12: at (-2.962, -1.786, 2.445)
O13: at (-1.579, -0.026, 3.521)
H14: at (3.196, 2.201, 0.725)
H15: at (2.387, 2.969, -0.661)
H16: at (3.765, 1.919, -0.945)
H17: at (2.431, -0.155, -2.193)
H18: at (1.550, 1.331, -2.497)
H19: at (0.325, -1.118, -1.154)
H20: at (0.162, -0.750, -2.888)
H21: at (-2.707, 0.745, -1.334)
H22: at (-2.184, -0.778, -2.132)
H23: at (-2.708, 0.725, 1.090)
H24: at (-0.918, 0.655, 0.958)
H25: at (-0.282, -2.531, 3.108)
H26: at (0.484, -1.285, 2.067)
H27: at (-0.540, -2.568, 1.338)

Bonds of each atom but hydrogen, with their lengths:
C1: C2 1.502, H14 1.085, H15 1.091, H16 1.091
C2: C1 1.502, O3 1.212, C4 1.517
O3: C2 1.212
C4: C2 1.517, C5 1.507, H17 1.094, H18 1.091
C5: C4 1.507, O6 1.422, H19 1.090, H20 1.094
O6: C5 1.422, C7 1.394
C7: O6 1.394, O8 1.405, H21 1.090, H22 1.090
O8: C7 1.405, C9 1.405
C9: O8 1.405, S10 1.784, H23 1.095, H24 1.089
S10: C9 1.784, C11 1.761, O12 1.431, O13 1.434
C11: S10 1.761, H25 1.088, H26 1.086, H27 1.086
O12: S10 1.431
O13: S10 1.434

Double bonds: C2=O3, S10=O12, S10=O13

SMILES: CC(=O)CCOCOCS(C)(=O)=O

C1: at (2.179, -0.325, 3.703)
C2: at (1.612, -0.060, 2.388)
C3: at (1.154, 0.170, 1.296)
C4: at (0.573, 0.403, 0.020)
C5: at (-0.621, -0.175, -0.509)
C6: at (-0.713, 0.376, -1.738)
C7: at (-1.686, 0.243, -2.860)
C8: at (-2.758, -0.690, -2.519)
N9: at (-3.596, -1.431, -2.235)
O10: at (0.313, 1.213, -1.959)
N11: at (1.135, 1.229, -0.836)
H12: at (1.809, -1.269, 4.097)
H13: at (1.910, 0.467, 4.400)
H14: at (3.265, -0.376, 3.647)
H15: at (-1.282, -0.880, -0.042)
H16: at (-1.176, -0.112, -3.755)
H17: at (-2.119, 1.215, -3.097)

Bonds of each atom but hydrogen, with their lengths:
C1: C2 1.456, H12 1.088, H13 1.089, H14 1.089
C2: C1 1.456, C3 1.206
C3: C2 1.206, C4 1.421
C4: C3 1.421, C5 1.428, N11 1.316
C5: C4 1.428, C6 1.350, H15 1.073
C6: C5 1.350, C7 1.491, O10 1.342
C7: C6 1.491, C8 1.461, H16 1.090, H17 1.090
C8: C7 1.461, N9 1.154
N9: C8 1.154
O10: C6 1.342, N11 1.392
N11: C4 1.316, O10 1.392

Triple bonds: C2#C3, C8#N9
Aromatic bonds: C4:C5, C4:N11, C5:C6, C6:O10, O10:N11

SMILES: CC#Cc1cc(CC#N)on1

C1: at (-1.121, 1.768, -2.353)
C2: at (-0.744, 0.674, -1.412)
O3: at (0.054, -0.206, -1.656)
C4: at (-1.439, 0.665, -0.041)
O5: at (-2.430, 1.330, 0.144)
C6: at (-0.816, -0.243, 0.987)
C7: at (0.618, 0.178, 1.221)
O8: at (0.965, 1.333, 1.096)
C9: at (1.607, -0.867, 1.612)
C10: at (1.766, -2.044, 0.749)
O11: at (1.085, -2.137, 1.997)
H12: at (-2.203, 1.817, -2.455)
H13: at (-0.802, 2.720, -1.928)
H14: at (-0.642, 1.607, -3.314)
H15: at (-0.866, -1.283, 0.667)
H16: at (-1.366, -0.147, 1.923)
H17: at (2.455, -0.505, 2.180)
H18: at (2.734, -2.526, 0.715)
H19: at (1.143, -2.133, -0.132)

Bonds of each atom but hydrogen, with their lengths:
C1: C2 1.491, H12 1.088, H13 1.090, H14 1.086
C2: C1 1.491, O3 1.213, C4 1.537
O3: C2 1.213
C4: C2 1.537, O5 1.208, C6 1.506
O5: C4 1.208
C6: C4 1.506, C7 1.513, H15 1.089, H16 1.090
C7: C6 1.513, O8 1.212, C9 1.491
O8: C7 1.212
C9: C7 1.491, C10 1.468, O11 1.426, H17 1.083
C10: C9 1.468, O11 1.425, H18 1.082, H19 1.083
O11: C9 1.426, C10 1.425

Double bonds: C2=O3, C4=O5, C7=O8

SMILES: CC(=O)C(=O)CC(=O)[C@@H]1CO1